## Conformers (computed, isolated molecules, atoms numbered as in the SMILES, hydrogens last, from a machine-learned potential, ±0.1 kcal/mol)

### O=[N+]([O-])c1cc(Cl)ccc1CCO

conformer: shape | energy above the lowest (kcal/mol)
- 1: O1-N2-C4-C5 145°; C9-C10-C11-C12 -86°; C10-C11-C12-O13 66°; C11-C12-O13-H21 -172° | 0.00
- 2: O1-N2-C4-C5 -34°; C9-C10-C11-C12 -87°; C10-C11-C12-O13 62°; C11-C12-O13-H21 -79° | 0.15

### O=[N+]([O-])c1cc(F)c(F)c(/N=N/[C@H]2CC[C@@H](NO)NC2)c1

- 1: O1-N2-C4-C5 -179°; C8-C10-N11-N12 -165°; N11-N12-C13-C14 111°; C15-C16-N17-O18 -73°; C16-N17-O18-H30 127°; N12 on C13 equatorial; N17 on C16 axial | 0.00
- 2: O1-N2-C4-C5 -2°; C8-C10-N11-N12 43°; N11-N12-C13-C14 114°; C15-C16-N17-O18 173°; C16-N17-O18-H30 125°; N12 on C13 equatorial; N17 on C16 axial | 0.22
- 3: O1-N2-C4-C5 2°; C8-C10-N11-N12 -164°; N11-N12-C13-C14 125°; C15-C16-N17-O18 -163°; C16-N17-O18-H30 -90°; N12 on C13 equatorial; N17 on C16 axial | 0.57
- 4: O1-N2-C4-C5 -2°; C8-C10-N11-N12 40°; N11-N12-C13-C14 105°; C15-C16-N17-O18 179°; C16-N17-O18-H30 -39°; N12 on C13 axial; N17 on C16 equatorial; hydrogen bond O18-H···N19 2.13 Å | 1.45
- 5: O1-N2-C4-C5 179°; C8-C10-N11-N12 179°; N11-N12-C13-C14 109°; C15-C16-N17-O18 58°; C16-N17-O18-H30 125°; N12 on C13 axial; N17 on C16 equatorial | 1.57

### O=[N+]([O-])c1cc(/N=C/c2cccc(/C=N/O)c2)c2ncccc2c1

- 1: O1-N2-C4-C5 -179°; C5-C6-N7-C8 -132°; N7-C8-C9-C10 -177°; C12-C13-C14-N15 0°; C14-N15-O16-H31 180° | 0.00
- 2: O1-N2-C4-C5 0°; C5-C6-N7-C8 -132°; N7-C8-C9-C10 1°; C12-C13-C14-N15 -178°; C14-N15-O16-H31 -179° | 0.02
- 3: O1-N2-C4-C5 -2°; C5-C6-N7-C8 133°; N7-C8-C9-C10 -2°; C12-C13-C14-N15 0°; C14-N15-O16-H31 -180° | 0.27
- 4: O1-N2-C4-C5 1°; C5-C6-N7-C8 -131°; N7-C8-C9-C10 -177°; C12-C13-C14-N15 -179°; C14-N15-O16-H31 -180° | 0.67

### O=[N+]([O-])c1cc(/N=C\c2cccc(/C=N/O)c2)c2ncccc2c1

- 1: O1-N2-C4-C5 -1°; C5-C6-N7-C8 -120°; N7-C8-C9-C10 -150°; C12-C13-C14-N15 177°; C14-N15-O16-H31 -179° | 0.00
- 2: O1-N2-C4-C5 -178°; C5-C6-N7-C8 -121°; N7-C8-C9-C10 -152°; C12-C13-C14-N15 1°; C14-N15-O16-H31 180° | 0.28
- 3: O1-N2-C4-C5 -178°; C5-C6-N7-C8 -123°; N7-C8-C9-C10 32°; C12-C13-C14-N15 180°; C14-N15-O16-H31 179° | 0.56
- 4: O1-N2-C4-C5 -2°; C5-C6-N7-C8 123°; N7-C8-C9-C10 -34°; C12-C13-C14-N15 178°; C14-N15-O16-H31 180° | 0.59

### O=[N+]([O-])c1cc(/N=C\c2cccc(/C=N\O)c2)c2ncccc2c1

- 1: O1-N2-C4-C5 171°; C5-C6-N7-C8 -120°; N7-C8-C9-C10 -153°; C12-C13-C14-N15 166°; C14-N15-O16-H31 -178° | 0.00
- 2: O1-N2-C4-C5 171°; C5-C6-N7-C8 -119°; N7-C8-C9-C10 -156°; C12-C13-C14-N15 170°; C14-N15-O16-H31 -179° | 0.01
- 3: O1-N2-C4-C5 0°; C5-C6-N7-C8 -121°; N7-C8-C9-C10 -154°; C12-C13-C14-N15 5°; C14-N15-O16-H31 180° | 1.17
- 4: O1-N2-C4-C5 -180°; C5-C6-N7-C8 -123°; N7-C8-C9-C10 33°; C12-C13-C14-N15 -179°; C14-N15-O16-H31 180° | 1.38
- 5: O1-N2-C4-C5 0°; C5-C6-N7-C8 123°; N7-C8-C9-C10 -32°; C12-C13-C14-N15 3°; C14-N15-O16-H31 180° | 1.43

### O=[N+]([O-])c1cc(/N=N/[C@H]2CCS2)cs1

- 1: O1-N2-C4-C5 0°; C5-C6-N7-N8 -4°; N7-N8-C9-C10 143° | 0.00
- 2: O1-N2-C4-C5 1°; C5-C6-N7-N8 -1°; N7-N8-C9-C10 147° | 0.48
- 3: O1-N2-C4-C5 180°; C5-C6-N7-N8 175°; N7-N8-C9-C10 145° | 0.93
- 4: O1-N2-C4-C5 0°; C5-C6-N7-N8 0°; N7-N8-C9-C10 -3° | 1.02
- 5: O1-N2-C4-C5 0°; C5-C6-N7-N8 173°; N7-N8-C9-C10 144° | 1.37